# Bond dissociation enthalpy by substituent, computed (isolated molecules, 298.15 K, ±2 kJ/mol)

| substituent | molecule | product | bond dissociation enthalpy (kJ/mol) |
| --- | --- | --- | --- |
| benzyl | O=C(NCF)OCCc1ccccc1 | O=C(N[CH]F)OCCc1ccccc1 + [H] | 417 |
| H | COC(=O)NCF | COC(=O)N[CH]F + [H] | 418 |
| methylthio | CSCOC(=O)NCF | CSCOC(=O)N[CH]F + [H] | 418 |
| acetyl | CC(=O)COC(=O)NCF | CC(=O)COC(=O)N[CH]F + [H] | 418 |
| amino | NCOC(=O)NCF | NCOC(=O)N[CH]F + [H] | 423 |